**Calculated isomers (gas phase, 298.15 K)**

**C13H13N (±3 kJ/mol)**

| isomer | ΔH relative to the lowest isomer listed (kJ/mol) |
| --- | --- |
| Nc1cc2ccccc2c2c1CCC2 | 0.0 |
| c1ccc2c3c(ncc2c1)CCCC3 | 12.6 |
| c1ccc2c3c(ccc2c1)NCCC3 | 20.1 |
| c1ccc2c3c(ccc2c1)CNCC3 | 43.8 |
| c1ccc2cc3c(cc2c1)CCNC3 | 44.7 |
| Cc1cccnc1Cc1ccccc1 | 54.4 |
| C[C@H](c1ccccc1)c1ccccn1 | 63.0 |
| CN(c1ccccc1)c1ccccc1 | 99.3 |

**C5H6BrN3 (±1.7 kJ/mol)**

| isomer | ΔH relative to the lowest isomer listed (kJ/mol) |
| --- | --- |
| NCc1nccc(Br)n1 | 0.0 |
| NCc1ncc(Br)cn1 | 11.4 |
| NCc1ccc(Br)nn1 | 100.7 |

**C7H13NO (±0.8 kJ/mol)**

| isomer | ΔH relative to the lowest isomer listed (kJ/mol) |
| --- | --- |
| NC[C@H]1CC[C@@H](C=O)C1 | 0.0 |
| NC[C@H]1CC[C@H](C=O)C1 | 1.7 |